Calculated geometry (gas phase, Å, at the energy minimum):

34
C13H15N3O3
O 0.977 1.422 1.272
C -1.617 2.932 -1.469
C -1.668 2.861 0.057
H 0.486 2.452 -1.542
C 1.392 -3.460 -0.437
O -3.564 1.149 1.179
O -0.729 1.679 2.695
C 3.663 -3.604 0.293
H 1.406 0.202 -1.128
H -0.930 3.546 0.477
C -2.504 0.611 0.929
H 2.633 -0.555 0.763
C 2.604 -1.590 0.444
C -0.211 1.469 1.477
C -0.468 1.996 -1.819
C -1.281 1.397 0.411
N 0.279 -1.313 -0.290
H 0.017 1.767 3.302
H 2.555 -5.269 -0.492
H -1.474 3.947 -1.832
H -1.459 -1.164 0.705
H -0.424 1.725 -2.873
N -2.287 -0.715 1.080
H -2.639 3.093 0.484
C 0.431 -0.147 -0.783
H -2.548 2.550 -1.891
N 3.704 -2.318 0.644
H 4.570 -4.172 0.458
C -0.735 0.788 -0.924
H -1.556 0.211 -1.357
C 2.535 -4.218 -0.241
H 0.485 -3.888 -0.841
H -3.073 -1.274 1.362
C 1.431 -2.108 -0.112

Structure: NC(=O)[C@]1(C(=O)O)CCC[C@H]1/C=N/c1cccnc1

34
C13H15N3O3
C -0.710 -0.444 -1.633
O -0.064 2.596 -2.408
O -2.135 2.592 -1.637
H -2.017 2.982 0.637
N 0.041 -1.421 -1.961
C 1.527 -3.773 0.457
C -2.212 1.010 1.497
N 1.433 1.472 1.324
H -0.261 -3.777 -0.756
N 2.948 -1.853 0.258
H -2.984 0.511 -0.462
H -1.712 0.478 2.310
C -0.494 1.689 -0.160
C -0.964 2.364 -1.468
C -1.368 2.201 1.020
C 2.661 -3.043 0.792
H -0.215 -0.379 0.427
H 2.342 -0.396 -1.073
O 1.820 2.014 -0.810
H 2.419 1.322 1.456
C 0.632 -3.244 -0.462
C 2.088 -1.352 -0.631
C 1.009 1.766 0.082
H 0.800 1.170 2.040
C -2.293 0.102 0.275
C -0.864 0.159 -0.266
H -2.591 -0.919 0.511
H 3.372 -3.428 1.510
H -0.764 2.637 1.813
H 0.830 2.405 -2.031
H -1.341 -0.031 -2.418
C 0.903 -1.992 -1.004
H 1.350 -4.738 0.909
H -3.187 1.322 1.863

Structure: NC(=O)[C@]1(C(=O)O)CCC[C@H]1/C=N\c1cccnc1

34
C13H15N3O3
H 0.331 -1.848 -1.314
O 0.402 1.153 -3.506
H -3.366 -0.671 -1.374
C 1.578 1.111 4.002
H -3.194 -2.098 -2.386
H -1.897 3.059 -1.112
C -0.401 -1.224 -0.796
H -1.603 -3.033 -0.881
C 1.009 0.727 2.795
C -1.681 -0.561 -2.710
H -0.403 -1.099 1.437
C -0.647 -0.000 -1.711
H -2.155 0.222 -3.295
C -1.752 -1.965 -0.726
H 3.802 -0.627 1.461
C 3.158 -0.141 2.183
N 3.707 0.217 3.342
H 0.997 1.630 4.749
O -1.636 0.981 0.259
H -1.116 2.380 -2.517
C 0.564 0.562 -2.463
C 2.919 0.830 4.231
H -1.155 -1.220 -3.402
C -2.640 -1.349 -1.824
N -1.511 2.270 -1.597
H -0.022 0.952 2.553
O 1.767 0.406 -1.938
C 0.179 -0.879 0.542
H 3.389 1.118 5.162
C 1.815 0.069 1.872
N 1.335 -0.347 0.612
H 1.730 0.077 -0.999
C -1.300 1.134 -0.906
H -2.204 -1.835 0.256

Structure: NC(=O)[C@]1(C(=O)O)CCC[C@@H]1/C=N/c1cccnc1

23
C8H13NO
H -1.934 1.037 3.147
H 2.218 1.805 -2.040
H 1.921 1.259 -3.713
H -0.498 -1.712 -0.934
C -1.323 1.120 2.251
C 2.180 0.943 -2.707
H 1.068 1.610 0.437
C -2.298 -0.985 1.500
H 3.173 0.492 -2.708
H -2.982 -0.522 0.779
N -1.097 -0.198 1.699
H -2.817 -1.094 2.451
H 0.626 -2.276 0.338
H -2.030 -1.974 1.137
C 1.320 -0.450 -0.751
H -0.368 1.566 2.521
C 1.177 -0.063 -2.203
C -0.163 -0.250 0.700
C 0.774 0.595 0.219
O 0.305 -0.510 -2.917
H -1.829 1.783 1.538
C 0.232 -1.407 -0.188
H 2.348 -0.768 -0.555

Structure: CC(=O)[C@H]1C=C(N(C)C)C1

22
C9H10O3
H -0.059 1.244 -3.445
C 1.154 -0.544 3.236
H -1.045 3.514 -2.123
C 0.191 -2.762 0.368
C -1.019 2.436 -2.275
H -0.554 -2.133 -1.550
H 0.150 -3.815 0.128
H 0.340 1.009 1.238
H 1.445 -1.360 3.921
H 0.949 -3.063 2.367
O -0.140 2.197 -3.353
C -0.202 -1.830 -0.575
H -1.211 2.004 -0.174
C 0.286 -0.033 0.963
C -0.547 1.767 -1.010
O -0.570 0.368 -1.271
H 0.470 2.084 -0.769
O 1.228 0.612 3.583
H -2.031 2.095 -2.508
C 0.682 -0.987 1.907
C -0.156 -0.461 -0.278
C 0.638 -2.343 1.621

Structure: O=Cc1cccc(OCCO)c1

26
C11H11F3S
C 2.199 0.734 -0.700
H 2.937 1.235 -0.068
H 0.108 -0.495 3.286
C -0.022 -2.163 0.338
C 0.785 -1.327 -0.420
H 1.978 2.429 -2.097
H 0.969 -1.558 -1.461
C 1.107 0.102 1.479
C 1.360 -0.186 0.141
C 1.408 1.778 -1.444
H 1.541 0.988 1.924
C -0.264 -1.859 1.674
H -2.990 3.245 -2.847
H 2.769 0.147 -1.424
C -2.327 2.483 -2.445
C -1.105 -2.793 2.491
S -0.748 3.285 -2.115
F -0.417 -3.885 2.860
H -0.465 -3.044 -0.104
H -2.754 2.093 -1.523
C 0.090 1.959 -1.338
H -2.214 1.683 -3.172
C 0.300 -0.728 2.249
H -0.517 1.323 -0.704
F -1.556 -2.221 3.611
F -2.171 -3.226 1.807

Structure: CS/C=C/Cc1ccc(C(F)(F)F)cc1